Tautomeric equilibria (calculated, gas phase, 298.15 K, ±0.5 kcal/mol)

tautomer A             tautomer B             ΔH (A to B) (kcal/mol)  ΔG (A to B) (kcal/mol)  B at equilibrium (%)
CC(=O)CCC(=O)C=CC1CO1  CC(O)=CCC(=O)C=CC1CO1  9.3                     10.2                    <1
CC(=O)CCC(=O)C=CC1CO1  C=C(O)C=CC(O)=CCC1CO1  17.8                    19.8                    <1
CC(=O)CCC(=O)C=CC1CO1  CC(=O)C=CC(O)=CCC1CO1  5.4                     6.1                     <1
CC(=O)CCC(=O)C=CC1CO1  CC(O)=CC=C(O)C=CC1CO1  15.9                    16.8                    <1